Computed enthalpies of homolysis of CC(=O)Nc1ccc(N)[nH]1 (gas phase, 298.15 K, ±2 kJ/mol)

| bond | radicals formed | enthalpy of homolysis (kJ/mol) |
| --- | --- | --- |
| C-N | acetyl radical, C[C]=O + [NH]c1ccc(N)[nH]1 | 297.3 |
| N-H | CC(=O)NC1=CC=C(N)[N]1 + hydrogen atom, [H] | 299.7 |
| N-H | CC(=O)[N]c1ccc(N)[nH]1 + hydrogen atom, [H] | 315.9 |
| N-H | CC(=O)Nc1ccc([NH])[nH]1 + hydrogen atom, [H] | 320.5 |
| C-C | methyl radical, [CH3] + Nc1ccc(N[C]=O)[nH]1 | 376.6 |
| C-H | [CH2]C(=O)Nc1ccc(N)[nH]1 + hydrogen atom, [H] | 405.2 |
| C-N | CC(=O)Nc1cc[c][nH]1 + amino radical, [NH2] | 452.6 |
| C-N | CC([NH])=O + Nc1cc[c][nH]1 | 493.0 |
| C-H | CC(=O)Nc1[c]cc(N)[nH]1 + hydrogen atom, [H] | 499.9 |
| C-H | CC(=O)Nc1c[c]c(N)[nH]1 + hydrogen atom, [H] | 500.5 |